# Conformers of O[C@@H](CBr)[C@@H](O)Oc1ccccc1 (computed, isolated molecules, atoms numbered as in the SMILES, hydrogens last, ±0.1 kcal/mol)

| conformer | shape | energy above the lowest (kcal/mol) |
| --- | --- | --- |
| 1 | H14-O1-C2-C3 52°; O1-C2-C3-Br4 -60°; O1-C2-C5-O6 -48°; C2-C5-O6-H19 45°; C2-C5-O7-C8 164°; hydrogen bond O6-H···O1 2.12 Å | 0.00 |
| 2 | H14-O1-C2-C3 -46°; O1-C2-C3-Br4 56°; O1-C2-C5-O6 43°; C2-C5-O6-H19 -25°; C2-C5-O7-C8 162°; hydrogen bond O6-H···O1 2.09 Å | 0.51 |
| 3 | H14-O1-C2-C3 59°; O1-C2-C3-Br4 -62°; O1-C2-C5-O6 52°; C2-C5-O6-H19 -36°; C2-C5-O7-C8 162°; hydrogen bond O6-H···O1 2.11 Å | 0.71 |
| 4 | H14-O1-C2-C3 -164°; O1-C2-C3-Br4 67°; O1-C2-C5-O6 54°; C2-C5-O6-H19 72°; C2-C5-O7-C8 161°; hydrogen bond O1-H···O6 2.23 Å | 0.93 |
| 5 | H14-O1-C2-C3 -167°; O1-C2-C3-Br4 -68°; O1-C2-C5-O6 54°; C2-C5-O6-H19 73°; C2-C5-O7-C8 162°; hydrogen bond O1-H···O6 2.25 Å | 1.76 |